Computed geometry (isolated molecules, Å, at the energy minimum)

16
C5H7NO2S
H -1.227 1.709 0.029
C -0.240 -1.513 0.731
H -2.003 -0.372 1.060
C -1.189 -0.496 0.361
N 1.793 0.983 0.719
H 1.727 0.071 1.154
H -0.925 -0.761 -1.814
H 1.602 1.753 1.344
H 1.247 -3.113 1.341
S 0.962 1.073 -0.681
C -0.737 0.800 -0.287
C 0.554 -2.354 1.072
O 1.055 2.426 -1.119
C -1.500 -0.211 -1.085
H -2.520 0.023 -1.343
O 1.400 -0.019 -1.482

Structure: C#C[C@@H]1C[C@@H]1S(N)(=O)=O

23
C8H13ClO
C -3.067 1.078 -0.823
H 0.902 -0.690 -0.864
O -1.336 -0.638 0.682
C -1.788 -1.020 -0.538
H 3.442 1.344 0.924
H 0.092 -0.938 2.066
H 0.783 1.727 -0.303
Cl -2.322 2.357 -1.857
H -4.139 1.215 -0.923
H 3.073 -1.460 0.088
C -2.625 -0.269 -1.255
C 2.774 0.787 0.273
C 2.505 -0.696 0.613
H -2.759 1.291 0.194
H -1.451 -1.993 -0.881
C -0.041 -1.145 1.005
H -0.027 -2.231 0.858
H 0.988 1.336 1.416
H 2.579 -0.873 1.688
C 1.256 1.045 0.400
H 3.107 0.897 -0.758
H -2.978 -0.655 -2.200
C 1.034 -0.469 0.197

Structure: ClC/C=C\OCC1CCC1

30
C15H13ClO
Cl 3.354 -1.730 4.893
C 2.168 0.476 3.886
H 0.177 0.097 -3.873
C -0.617 1.111 1.360
H -2.989 -1.486 -4.839
H 1.945 1.174 -2.535
H 2.834 1.034 4.527
C 2.220 -0.909 3.873
C 1.373 -1.650 3.056
H 1.430 -2.728 3.060
C -1.197 -0.058 -2.224
H -0.549 2.187 1.532
C -1.394 0.211 -0.865
H -2.341 -0.067 -0.422
C 0.803 1.159 -0.723
C -2.303 -0.717 -2.983
H 1.587 1.623 -0.137
C 0.384 0.409 2.245
C 1.008 0.902 -2.070
C 0.464 -0.985 2.247
H -1.628 0.809 1.638
H 1.200 2.206 3.081
C -0.406 0.820 -0.106
H -1.234 -1.651 -4.597
H -1.914 -0.078 -4.996
H -0.191 -1.558 1.603
O -3.342 -1.014 -2.429
C -2.099 -1.003 -4.449
C 1.246 1.125 3.069
C 0.009 0.293 -2.824

Structure: CC(=O)c1cccc(Cc2ccc(Cl)cc2)c1

17
C6H7FO2S
C -0.822 -1.282 -0.048
S 1.474 1.622 1.056
C -0.807 -2.637 -0.630
H -1.654 1.604 1.290
H 2.950 2.489 -0.559
H -1.822 -2.933 -0.889
F -0.307 -3.562 0.278
H 2.339 0.878 -1.034
C -1.818 -0.480 0.407
H 1.287 2.328 -1.205
H -0.173 -2.678 -1.514
C 0.122 0.560 0.628
C 2.072 1.851 -0.624
C -1.203 0.731 0.857
O 0.842 2.888 1.481
O 0.387 -0.652 0.081
H -2.866 -0.726 0.425

Structure: C[S@@](=O)c1ccc(CF)o1

42
C15H23N3O
H -0.623 2.231 -1.564
C 1.428 -1.908 -0.322
H 4.163 -3.563 -4.092
C -2.340 -1.849 1.842
H -3.114 0.739 1.545
C -2.119 0.591 1.111
H 2.386 -2.218 0.060
H 1.869 -1.785 -3.604
C 1.229 -1.738 -1.696
O 4.011 -2.526 -1.404
H -1.409 0.359 3.116
H -2.637 2.414 0.084
C -0.866 -1.253 -0.112
H -3.257 -1.574 2.365
H 0.336 4.063 2.168
H 0.414 -1.772 1.549
C -2.101 -0.896 0.674
H -1.531 -1.827 2.571
C 0.126 3.087 1.726
C -0.199 3.283 0.250
H -1.910 2.899 2.441
H 5.321 -2.328 -3.598
H 1.049 2.505 1.813
H -2.473 1.021 -0.957
H -1.001 4.021 0.152
C -2.022 1.530 -0.104
H -2.444 -2.874 1.489
C 4.270 -2.525 -3.782
C -0.622 2.018 -0.494
N -0.980 -1.140 -1.437
C 3.511 -2.328 -2.494
C 0.339 -1.656 0.478
C -1.107 0.898 2.216
H 0.124 1.232 -0.346
H -2.926 -1.011 -0.032
H 3.907 -1.885 -4.584
N 2.208 -1.940 -2.668
C -0.950 2.385 2.553
H 0.677 3.713 -0.240
N 0.062 -1.377 -2.223
H -0.121 0.508 1.943
H -0.677 2.476 3.605

Structure: CC(=O)Nc1ccc([C@@H](C)C2CCCCCC2)nn1

23
C7H11N3O2
H 4.115 -2.441 -0.591
C 2.326 -2.376 0.551
H -0.374 -2.231 0.881
H -3.507 0.794 0.747
H -0.429 3.124 -0.772
H -2.111 3.606 -0.950
H -3.830 2.342 -0.054
C -0.978 0.697 0.120
H 1.083 1.474 -0.402
C 0.783 -0.594 0.252
N -1.837 1.776 -0.018
H 3.991 -3.673 0.691
H 4.340 -1.971 1.087
N -0.321 -1.268 0.610
H -1.433 2.364 -2.022
O 2.060 -1.086 0.221
O 1.489 -3.170 0.888
C 3.792 -2.641 0.429
C -1.428 2.761 -0.999
C 0.426 0.689 -0.081
H -3.485 0.884 -1.016
C -3.243 1.426 -0.094
N -1.431 -0.489 0.520

Structure: CC(=O)Oc1cc(N(C)C)n[nH]1